Calculated positions (Å), relaxed molecules. Atoms in the order of the SMILES, hydrogens last

atom x y z
O1 -0.084 1.890 2.747
C2 0.192 0.724 2.672
O3 0.377 -0.083 3.721
C4 0.416 -0.012 1.360
F5 1.815 -0.025 1.190
N6 -0.262 0.655 0.345
C7 -0.265 0.109 -0.927
C8 0.411 -0.917 -1.505
C9 -0.136 -1.032 -2.828
C10 -1.070 -0.063 -2.944
O11 -1.174 0.642 -1.775
H12 0.273 0.458 4.514
H13 0.117 -1.056 1.412
H14 -0.263 1.661 0.418
H15 1.215 -1.477 -1.066
H16 0.151 -1.733 -3.591
H17 -1.712 0.260 -3.741

Bonds of each atom but hydrogen, with their lengths:
O1: C2 1.201
C2: O1 1.201, O3 1.336, C4 1.521
O3: C2 1.336, H12 0.966
C4: C2 1.521, F5 1.409, N6 1.391, H13 1.087
F5: C4 1.409
N6: C4 1.391, C7 1.384, H14 1.009
C7: N6 1.384, C8 1.358, O11 1.353
C8: C7 1.358, C9 1.436, H15 1.074
C9: C8 1.436, C10 1.351, H16 1.075
C10: C9 1.351, O11 1.369, H17 1.073
O11: C7 1.353, C10 1.369

Double bond: O1=C2
Aromatic bonds: C7:C8, C7:O11, C8:C9, C9:C10, C10:O11

SMILES: O=C(O)[C@H](F)Nc1ccco1

---

atom x y z
C1 -2.676 0.139 1.036
C2 -1.838 1.106 1.404
C3 -0.605 0.892 2.223
C4 0.683 1.190 1.435
C5 0.893 0.214 0.313
C6 1.488 -1.025 0.554
C7 1.642 -1.963 -0.461
C8 1.201 -1.682 -1.747
C9 0.613 -0.448 -1.973
N10 0.135 -0.132 -3.327
O11 0.277 -0.985 -4.191
O12 -0.375 0.963 -3.507
C13 0.450 0.500 -0.976
H14 -3.546 0.347 0.431
H15 -2.509 -0.888 1.333
H16 -2.031 2.124 1.081
H17 -0.577 -0.138 2.584
H18 -0.628 1.544 3.100
H19 1.533 1.150 2.116
H20 0.635 2.204 1.037
H21 1.837 -1.258 1.553
H22 2.110 -2.914 -0.251
H23 1.305 -2.384 -2.558
H24 -0.020 1.442 -1.211

Bonds of each atom but hydrogen, with their lengths:
C1: C2 1.331, H14 1.080, H15 1.082
C2: C1 1.331, C3 1.496, H16 1.085
C3: C2 1.496, C4 1.539, H17 1.092, H18 1.093
C4: C3 1.539, C5 1.502, H19 1.090, H20 1.090
C5: C4 1.502, C6 1.395, C13 1.393
C6: C5 1.395, C7 1.391, H21 1.084
C7: C6 1.391, C8 1.388, H22 1.081
C8: C7 1.388, C9 1.385, H23 1.078
C9: C8 1.385, N10 1.470, C13 1.385
N10: C9 1.470, O11 1.222, O12 1.221
O11: N10 1.222
O12: N10 1.221
C13: C5 1.393, C9 1.385, H24 1.079

Double bonds: C1=C2, N10=O11
Aromatic bonds: C5:C6, C5:C13, C6:C7, C7:C8, C8:C9, C9:C13

SMILES: C=CCCc1cccc([N+](=O)[O-])c1

---

atom x y z
C1 -0.816 0.964 -1.765
N2 -0.842 0.243 -0.505
C3 -2.024 -0.597 -0.439
C4 -0.772 1.177 0.614
C5 -0.406 0.509 1.931
C6 1.028 -0.008 2.009
C7 1.372 -1.101 1.002
C8 1.715 -0.570 -0.360
O9 2.173 0.520 -0.594
N10 1.556 -1.578 -1.365
N11 1.890 -1.164 -2.493
N12 2.162 -0.869 -3.542
H13 -0.870 0.256 -2.592
H14 0.116 1.523 -1.843
H15 -1.659 1.665 -1.860
H16 -2.028 -1.185 0.476
H17 -2.022 -1.288 -1.282
H18 -2.952 -0.006 -0.474
H19 -0.004 1.914 0.372
H20 -1.726 1.719 0.721
H21 -0.549 1.243 2.726
H22 -1.101 -0.307 2.146
H23 1.725 0.820 1.872
H24 1.196 -0.402 3.012
H25 2.261 -1.647 1.331
H26 0.574 -1.834 0.901

Bonds of each atom but hydrogen, with their lengths:
C1: N2 1.452, H13 1.090, H14 1.090, H15 1.100
N2: C1 1.452, C3 1.452, C4 1.459
C3: N2 1.452, H16 1.088, H17 1.090, H18 1.101
C4: N2 1.459, C5 1.521, H19 1.092, H20 1.102
C5: C4 1.521, C6 1.526, H21 1.091, H22 1.093
C6: C5 1.526, C7 1.525, H23 1.091, H24 1.091
C7: C6 1.525, C8 1.502, H25 1.094, H26 1.088
C8: C7 1.502, O9 1.205, N10 1.432
O9: C8 1.205
N10: C8 1.432, N11 1.247
N11: N10 1.247, N12 1.123
N12: N11 1.123

Double bonds: C8=O9, N10=N11, N11=N12

SMILES: CN(C)CCCCC(=O)N=[N+]=[N-]

---

atom x y z
C1 0.985 0.011 2.611
S2 1.059 0.932 1.068
O3 0.219 2.135 1.234
C4 0.109 -0.241 0.005
C5 -0.052 0.414 -1.350
C6 -0.727 -0.481 -2.371
Cl7 0.235 -1.961 -2.672
N8 -1.145 -0.540 0.734
O9 -2.092 0.102 0.345
H10 1.411 -0.979 2.464
H11 -0.044 -0.049 2.954
H12 1.591 0.577 3.315
H13 0.694 -1.161 -0.019
H14 0.934 0.701 -1.716
H15 -0.646 1.321 -1.233
H16 -1.708 -0.807 -2.044
H17 -0.818 0.026 -3.326

Bonds of each atom but hydrogen, with their lengths:
C1: S2 1.798, H10 1.088, H11 1.086, H12 1.088
S2: C1 1.798, O3 1.477, C4 1.846
O3: S2 1.477
C4: S2 1.846, C5 1.514, N8 1.481, H13 1.091
C5: C4 1.514, C6 1.516, H14 1.090, H15 1.090
C6: C5 1.516, Cl7 1.791, H16 1.084, H17 1.085
Cl7: C6 1.791
N8: C4 1.481, O9 1.208
O9: N8 1.208

Double bonds: S2=O3, N8=O9

SMILES: C[S@](=O)[C@H](CCCl)N=O

---

atom x y z
C1 0.341 2.519 -0.476
S2 0.686 1.302 -1.762
O3 0.594 2.022 -3.053
C4 -0.860 0.424 -1.620
C5 -1.178 -0.563 -0.768
C6 -0.383 -1.094 0.307
C7 -0.609 -2.132 1.164
C8 0.526 -2.202 2.025
C9 1.355 -1.203 1.633
O10 0.819 -0.513 0.591
H11 1.183 3.207 -0.470
H12 -0.575 3.044 -0.742
H13 0.249 2.012 0.481
H14 -1.543 0.736 -2.401
H15 -2.148 -1.030 -0.875
H16 -1.477 -2.767 1.166
H17 0.703 -2.898 2.825
H18 2.316 -0.864 1.974

Bonds of each atom but hydrogen, with their lengths:
C1: S2 1.804, H11 1.087, H12 1.089, H13 1.087
S2: C1 1.804, O3 1.481, C4 1.784
O3: S2 1.481
C4: S2 1.784, C5 1.342, H14 1.083
C5: C4 1.342, C6 1.439, H15 1.082
C6: C5 1.439, C7 1.365, O10 1.365
C7: C6 1.365, C8 1.426, H16 1.075
C8: C7 1.426, C9 1.356, H17 1.075
C9: C8 1.356, O10 1.360, H18 1.075
O10: C6 1.365, C9 1.360

Double bonds: S2=O3, C4=C5
Aromatic bonds: C6:C7, C6:O10, C7:C8, C8:C9, C9:O10

SMILES: C[S@](=O)/C=C\c1ccco1

---

atom x y z
C1 -0.488 1.071 -1.390
S2 0.583 -0.369 -1.533
C3 0.118 -1.224 -0.006
C4 0.582 -0.445 1.179
N5 -0.252 0.162 1.924
H6 -1.533 0.769 -1.380
H7 -0.265 1.639 -0.491
H8 -0.299 1.686 -2.265
H9 -0.960 -1.368 0.034
H10 0.615 -2.193 -0.054
H11 1.664 -0.396 1.321
H12 0.234 0.668 2.661

Bonds of each atom but hydrogen, with their lengths:
C1: S2 1.800, H6 1.088, H7 1.087, H8 1.086
S2: C1 1.800, C3 1.811
C3: S2 1.811, C4 1.492, H9 1.088, H10 1.090
C4: C3 1.492, N5 1.272, H11 1.092
N5: C4 1.272, H12 1.018

Double bond: C4=N5

SMILES: CSCC=N